# Computed conformers of CC(=O)Oc1ccc2c(C(F)(F)F)c[nH]c2c1 (isolated molecules, atoms numbered as in the SMILES, hydrogens last, ±0.4 kJ/mol)

conformer,shape,relative energy (kJ/mol)
1,C1-C2-O4-C5 179°; C2-O4-C5-C6 -129°; C8-C9-C10-F11 -60°,0.00
2,C1-C2-O4-C5 1°; C2-O4-C5-C6 -90°; C8-C9-C10-F11 -61°,16.24